# Weakest bonds of unstable molecules, computed (gas phase, 298.15 K, machine-learned potential, ±2 kJ/mol)

molecule: weakest bond, bond dissociation enthalpy (kJ/mol)
CC(=O)NCC(=O)OO: O-O, 192.9
CN(CCC#N)[N+](=O)[O-]: N-N, 193.2
CC(Br)OO: O-O, 189.6
COCCC(=O)OO[N+](=O)[O-]: N-O, 121.4
O=[N+]([O-])Oc1cccc(CS)c1: N-O, 72.4
Nc1ccc(NC(=S)N[N+](=O)[O-])cc1: N-N, 157.0
O=[N+]([O-])N1CCC(F)C1: N-N, 192.6